Isomers, computed (gas phase, 298.15 K)

C11H14FN (±2 kJ/mol):

isomer,enthalpy above the lowest of these (kJ/mol)
C=CCC[C@@H](N)c1ccc(F)cc1,0.0
F[C@@H](CC1CCC1)c1ccncc1,23.8

C8H8F3NO2 (±3 kJ/mol):

isomer,enthalpy above the lowest of these (kJ/mol)
OCCc1ccnc(OC(F)(F)F)c1,0.0
OCCc1cccnc1OC(F)(F)F,0.1
C=C[C@@H](CC#N)OC(=O)CC(F)(F)F,39.5
O=CN(Cc1ccco1)CC(F)(F)F,39.7
C=C[C@@H](OC(=O)CCC#N)C(F)(F)F,43.0
FC(F)(F)O[C@@H]1CCc2conc2C1,100.9
C=CO[C@@H](/C=C/CC#N)OC(F)(F)F,159.9
C=C[C@@H](C#N)OC/C=C/OC(F)(F)F,201.4

C14H22O3 (±1.1 kJ/mol):

isomer,enthalpy above the lowest of these (kJ/mol)
O=C(O)[C@@H]1C[C@@]23CCC[C@@H]2CC[C@H]3[C@H]1CCO,0.0
O=C(O)[C@@H]1C[C@@]23CCC[C@@H]2CC[C@H]3[C@@H]1CCO,4.6
O=C(O)[C@@H]1C[C@@]23CCC[C@@H]2CC[C@@H]3[C@@H]1CCO,69.2
O=C(O)[C@@H]1C[C@@]23CCC[C@H]2CC[C@@H]3[C@@H]1CCO,199.6

C12H9F7N2O2 (±1.4 kJ/mol):

isomer,enthalpy above the lowest of these (kJ/mol)
O/N=C/[C@@]1(C(F)(F)F)c2cc(C(F)(F)F)ccc2[C@@H](F)[C@@H]1NO,0.0
O/N=C/[C@@]1(C(F)(F)F)c2cc(C(F)(F)F)ccc2[C@@H](F)[C@H]1NO,1.9
O/N=C\[C@@]1(C(F)(F)F)c2cc(C(F)(F)F)ccc2[C@@H](F)[C@@H]1NO,3.6
O/N=C/[C@@]1(C(F)(F)F)c2cc(C(F)(F)F)ccc2[C@H](F)[C@@H]1NO,8.7

C13H23N7OS (±4 kJ/mol):

isomer,enthalpy above the lowest of these (kJ/mol)
CS[C@@H]([C@@H]1NC[C@@H]2C[C@@H](C(N)=O)N[C@@H]21)[C@H](N)Cc1cn[nH]n1,0.0
N#C[C@@H]1C[C@@]2(CN)S[C@@H](NN)N[C@H]2[C@H](C(=O)NC2CCC2)N1,108.9

C10H16O (±0.9 kJ/mol):

isomer,enthalpy above the lowest of these (kJ/mol)
C[C@@H]1C[C@H](C2CC2)CCC1=O,0.0
C[C@@H]1C[C@@H](C2CC2)CCC1=O,5.0

C14H16N4O2S (±1.3 kJ/mol):

isomer,enthalpy above the lowest of these (kJ/mol)
C#COC/C(=N/[C@@]1(C)[C@@H](OC)CC[C@@H]1C#C)c1nnsn1,0.0
C#COC/C(=N/[C@@]1(C)[C@H](C#C)CC[C@@H]1OC)c1nnsn1,5.9
C#COC/C(=N/[C@]1(C)[C@@H](OC)CC[C@@H]1C#C)c1nnsn1,7.8
C#COC/C(=N/[C@@]1(C)[C@@H](C#C)CC[C@H]1OC)c1nnsn1,8.3

C14H24N4 (±1.2 kJ/mol):

isomer,enthalpy above the lowest of these (kJ/mol)
c1nncn1CCC[C@@H]1CC[C@H]2CCCCN[C@H]21,0.0
c1nncn1CCC[C@@H]1CC[C@@H]2CCCCN[C@@H]12,6.4
c1nncn1CCC[C@@H]1CC[C@H]2CCCCN[C@@H]21,11.5
c1nncn1CCC[C@@H]1CC[C@@H]2CCCCN[C@H]12,11.7